**Calculated deprotonation enthalpies (isolated molecules, 298.15 K, ±0.4 kcal/mol)**

O=[N+]([O-])C1=NNCC1:

ion formed	atom	deprotonation enthalpy (kcal/mol)
O=[N+]([O-])C1=N[N-]CC1	N	337.5

OB(O)C1=NNCC1:

ion formed	atom	deprotonation enthalpy (kcal/mol)
[O-]B(O)C1=NNCC1	O	356.8
OB(O)C1=N[N-]CC1	N	359.9

OCC1=NNCC1:

ion formed	atom	deprotonation enthalpy (kcal/mol)
OCC1=N[N-]CC1	N	368.2
[O-]CC1=NNCC1	O	371.1

SC1=NNCC1:

ion formed	atom	deprotonation enthalpy (kcal/mol)
[S-]C1=NNCC1	S	339.4
SC1=N[N-]CC1	N	364.9